**Conformers, calculated (gas phase, atoms numbered as in the SMILES, hydrogens last, machine-learned potential, ±0.4 kJ/mol)**

C=CCSC[Si](C)(C)C:

conformer,shape,relative energy (kJ/mol)
1,C1-C2-C3-S4 -111°; C2-C3-S4-C5 66°; C3-S4-C5-Si6 -177°; S4-C5-Si6-C7 -60°,0.0
2,C1-C2-C3-S4 -111°; C2-C3-S4-C5 68°; C3-S4-C5-Si6 -168°; S4-C5-Si6-C7 68°,0.0
3,C1-C2-C3-S4 115°; C2-C3-S4-C5 -66°; C3-S4-C5-Si6 -91°; S4-C5-Si6-C7 176°,4.1
4,C1-C2-C3-S4 -10°; C2-C3-S4-C5 -71°; C3-S4-C5-Si6 178°; S4-C5-Si6-C7 -63°,6.3

C[C@@H](COC(F)(F)F)c1c(CO[C@H]2CN2)ccc2scnc12:

conformer,shape,relative energy (kJ/mol)
1,C1-C2-C3-O4 -56°; C2-C3-O4-C5 -95°; C3-O4-C5-F6 61°; C1-C2-C9-C10 124°; C9-C10-C11-O12 66°,0.0
2,C1-C2-C3-O4 -175°; C2-C3-O4-C5 -171°; C3-O4-C5-F6 61°; C1-C2-C9-C10 115°; C9-C10-C11-O12 -64°,0.6
3,C1-C2-C3-O4 -71°; C2-C3-O4-C5 163°; C3-O4-C5-F6 56°; C1-C2-C9-C10 107°; C9-C10-C11-O12 -176°,4.4
4,C1-C2-C3-O4 -63°; C2-C3-O4-C5 178°; C3-O4-C5-F6 179°; C1-C2-C9-C10 121°; C9-C10-C11-O12 66°,4.9
5,C1-C2-C3-O4 179°; C2-C3-O4-C5 -175°; C3-O4-C5-F6 -180°; C1-C2-C9-C10 115°; C9-C10-C11-O12 63°,5.9